Calculated conformers (isolated molecules, atoms numbered as in the SMILES, hydrogens last, from a machine-learned potential, ±0.004 eV)

**NC[C@@H]1SC[C@@H](C(F)(F)F)CC[C@@H]2CC[C@H]21**

conformer: shape | energy above the lowest (eV)
1: H17-N1-C2-C3 63°; N1-C2-C3-S4 -69°; C5-C6-C7-F8 -179° | 0.000
2: H17-N1-C2-C3 55°; N1-C2-C3-S4 -66°; C5-C6-C7-F8 -60° | 0.002
3: H17-N1-C2-C3 -64°; N1-C2-C3-S4 -58°; C5-C6-C7-F8 64° | 0.044
4: H17-N1-C2-C3 73°; N1-C2-C3-S4 62°; C5-C6-C7-F8 180° | 0.069
5: H17-N1-C2-C3 61°; N1-C2-C3-S4 -70°; C5-C6-C7-F8 -57° | 0.073

**NC[C@@H]1SCC[C@@H]2[C@@H]1CCO[C@@H]2O**

1: H14-N1-C2-C3 -65°; N1-C2-C3-S4 -58°; O11-C12-O13-H30 58°; C2 on C3 axial; C12 on C7 equatorial; C9 on C8 equatorial; C6 on C7 equatorial; C3 on C8 equatorial; O13 on C12 axial | 0.000
2: H14-N1-C2-C3 172°; N1-C2-C3-S4 66°; O11-C12-O13-H30 57°; C2 on C3 axial; C12 on C7 equatorial; C9 on C8 equatorial; C6 on C7 equatorial; C3 on C8 equatorial; O13 on C12 axial | 0.076
3: H14-N1-C2-C3 72°; N1-C2-C3-S4 -144°; O11-C12-O13-H30 56°; C2 on C3 axial; C12 on C7 equatorial; C9 on C8 equatorial; C6 on C7 equatorial; C3 on C8 equatorial; O13 on C12 axial | 0.112
4: H14-N1-C2-C3 162°; N1-C2-C3-S4 -143°; O11-C12-O13-H30 -88°; C2 on C3 axial; C12 on C7 equatorial; C9 on C8 equatorial; C6 on C7 equatorial; C3 on C8 equatorial; O13 on C12 axial | 0.252
5: H14-N1-C2-C3 -61°; N1-C2-C3-S4 -65°; O11-C12-O13-H30 61° | 0.260

**NC[C@@H]1c2[nH]ccc2CCO[C@@H]1COc1ccc(O)nc1**

1: H22-N1-C2-C3 -72°; N1-C2-C3-C4 -69°; O11-C12-C13-O14 77°; C12-C13-O14-C15 -176°; C13-O14-C15-C16 179°; hydrogen bond N5-H···N1 2.15 Å | 0.000
2: H22-N1-C2-C3 -173°; N1-C2-C3-C4 -61°; O11-C12-C13-O14 149°; C12-C13-O14-C15 175°; C13-O14-C15-C16 3°; hydrogen bond N5-H···N1 2.12 Å | 0.004
3: H22-N1-C2-C3 -73°; N1-C2-C3-C4 -70°; O11-C12-C13-O14 -164°; C12-C13-O14-C15 -74°; C13-O14-C15-C16 173°; hydrogen bond N5-H···N1 2.15 Å | 0.009
4: H22-N1-C2-C3 -166°; N1-C2-C3-C4 -52°; O11-C12-C13-O14 177°; C12-C13-O14-C15 179°; C13-O14-C15-C16 2° | 0.009
5: H22-N1-C2-C3 -164°; N1-C2-C3-C4 -51°; O11-C12-C13-O14 -74°; C12-C13-O14-C15 100°; C13-O14-C15-C16 160° | 0.075